# Computed reaction energies (isolated molecules, 298.15 K, from a machine-learned potential, ±1 kcal/mol)

reaction,type,heat of reaction (kcal/mol),Gibbs energy of reaction (kcal/mol)
O=C(O)N1C(CNC2CCCCCC2)CSC1(F)Cl + Cl ⇌ O=C(O)N1C(CNC2CCCCCC2)CSC1F + ClCl,reverse of the chlorination of a saturated carbon,20.9,19.9
O=C(O)N1C(CNC2CCCCCC2)CS(=O)C1F + O ⇌ O=C(O)N1C(CNC2CCCCCC2)CSC1F + OO,reverse of the oxidation of the sulfur atom with hydrogen peroxide,47.3,46.1
COC(=O)N1C(CNC2CCCCCC2)CSC1F + O ⇌ O=C(O)N1C(CNC2CCCCCC2)CSC1F + CO,reverse of the esterification with methanol,3.9,2.1
CC1CSC(F)N1C(=O)O + CNC1CCCCCC1 ⇌ O=C(O)N1C(CNC2CCCCCC2)CSC1F + C,reverse of the exchange of groups with methane,-5.3,-2.2
O=C(O)N1C(CNC2(Cl)CCCCCC2)CSC1F + Cl ⇌ O=C(O)N1C(CNC2CCCCCC2)CSC1F + ClCl,reverse of the chlorination of a saturated carbon,38.3,36.9
CNC(=O)N1C(CNC2CCCCCC2)CSC1F + O ⇌ O=C(O)N1C(CNC2CCCCCC2)CSC1F + CN,reverse of the condensation of the acid with methylamine,4.4,3.1
CNC(=O)N1CCCC2COCCC21OC(F)(F)F + O ⇌ O=C(O)N1CCCC2COCCC21OC(F)(F)F + CN,reverse of the condensation of the acid with methylamine,3.2,2.4
COC(=O)N1CCCC2COCCC21OC(F)(F)F + O ⇌ O=C(O)N1CCCC2COCCC21OC(F)(F)F + CO,reverse of the esterification with methanol,2.2,1.1
O=C(O)N1CCCC2C(Cl)OCCC21OC(F)(F)F + Cl ⇌ O=C(O)N1CCCC2COCCC21OC(F)(F)F + ClCl,reverse of the chlorination of a saturated carbon,30.8,30.1
O=C(O)N1CC(Cl)CC2COCCC21OC(F)(F)F + Cl ⇌ O=C(O)N1CCCC2COCCC21OC(F)(F)F + ClCl,reverse of the chlorination of a saturated carbon,29.6,28.9